Bond strengths of CC(=NO)N(C)C, calculated (isolated molecules, 298.15 K, machine-learned potential, ±0.4 kcal/mol)

bond: radicals formed; bond dissociation enthalpy (kcal/mol)
- N-O: CC(=[N])N(C)C + hydroxyl radical ([OH]); 61.7
- C-N: C[N]C(C)=NO + methyl radical ([CH3]); 69.6
- O-H: CC(=N[O])N(C)C + hydrogen atom ([H]); 86.5
- C-N: C[C]=NO + C[N]C; 90.7
- C-H: [CH2]C(=NO)N(C)C + hydrogen atom ([H]); 92.5
- C-H: [CH2]N(C)C(C)=NO + hydrogen atom ([H]); 93.5
- C-C: methyl radical ([CH3]) + CN(C)[C]=NO; 96.1